Bond dissociation enthalpies (computed, gas phase, 298.15 K, ±3 kJ/mol):

N#Cc1cccc(NC(=O)C[N+](=O)[O-])c1:

{"bond": "C-C", "radicals_formed": "[C]#N + O=C(C[N+](=O)[O-])Nc1c[c]ccc1", "bond_dissociation_enthalpy_kj_per_mol": 555.9}
{"bond": "C-N", "radicals_formed": "N#Cc1c[c]ccc1 + [NH]C(=O)C[N+](=O)[O-]", "bond_dissociation_enthalpy_kj_per_mol": 471.9}
{"bond": "C-N", "radicals_formed": "N#Cc1cccc([NH])c1 + O=[C]C[N+](=O)[O-]", "bond_dissociation_enthalpy_kj_per_mol": 364.9}
{"bond": "C-C", "radicals_formed": "N#Cc1cccc(N[C]=O)c1 + [CH2][N+](=O)[O-]", "bond_dissociation_enthalpy_kj_per_mol": 355.8}
{"bond": "C-H", "radicals_formed": "N#Cc1[c]ccc(NC(=O)C[N+](=O)[O-])c1 + [H] (hydrogen atom)", "bond_dissociation_enthalpy_kj_per_mol": 482.8}
{"bond": "C-H", "radicals_formed": "N#Cc1c[c]cc(NC(=O)C[N+](=O)[O-])c1 + [H] (hydrogen atom)", "bond_dissociation_enthalpy_kj_per_mol": 475.0}
{"bond": "C-H", "radicals_formed": "N#Cc1cc[c]c(NC(=O)C[N+](=O)[O-])c1 + [H] (hydrogen atom)", "bond_dissociation_enthalpy_kj_per_mol": 476.8}
{"bond": "N-H", "radicals_formed": "N#Cc1cccc([N]C(=O)C[N+](=O)[O-])c1 + [H] (hydrogen atom)", "bond_dissociation_enthalpy_kj_per_mol": 420.4}
{"bond": "C-H", "radicals_formed": "N#Cc1cccc(NC(=O)[CH][N+](=O)[O-])c1 + [H] (hydrogen atom)", "bond_dissociation_enthalpy_kj_per_mol": 399.8}
{"bond": "C-H", "radicals_formed": "N#Cc1[c]c(NC(=O)C[N+](=O)[O-])ccc1 + [H] (hydrogen atom)", "bond_dissociation_enthalpy_kj_per_mol": 483.0}
{"bond": "C-N", "radicals_formed": "[CH2]C(=O)Nc1cccc(C#N)c1 + O=[N+][O-]", "bond_dissociation_enthalpy_kj_per_mol": 225.3}

N#Cc1cccc(NC(=O)Cc2ccccc2)c1:

{"bond": "C-C", "radicals_formed": "[C]#N + O=C(Cc1ccccc1)Nc1c[c]ccc1", "bond_dissociation_enthalpy_kj_per_mol": 559.4}
{"bond": "C-N", "radicals_formed": "N#Cc1c[c]ccc1 + [NH]C(=O)Cc1ccccc1", "bond_dissociation_enthalpy_kj_per_mol": 470.3}
{"bond": "C-N", "radicals_formed": "N#Cc1cccc([NH])c1 + O=[C]Cc1ccccc1", "bond_dissociation_enthalpy_kj_per_mol": 363.6}
{"bond": "C-C", "radicals_formed": "N#Cc1cccc(N[C]=O)c1 + [CH2]c1ccccc1 (benzyl radical)", "bond_dissociation_enthalpy_kj_per_mol": 324.7}
{"bond": "C-C", "radicals_formed": "[CH2]C(=O)Nc1cccc(C#N)c1 + [c]1ccccc1 (phenyl radical)", "bond_dissociation_enthalpy_kj_per_mol": 420.2}
{"bond": "C-H", "radicals_formed": "N#Cc1[c]ccc(NC(=O)Cc2ccccc2)c1 + [H] (hydrogen atom)", "bond_dissociation_enthalpy_kj_per_mol": 482.1}
{"bond": "C-H", "radicals_formed": "N#Cc1c[c]cc(NC(=O)Cc2ccccc2)c1 + [H] (hydrogen atom)", "bond_dissociation_enthalpy_kj_per_mol": 474.0}
{"bond": "C-H", "radicals_formed": "N#Cc1cc[c]c(NC(=O)Cc2ccccc2)c1 + [H] (hydrogen atom)", "bond_dissociation_enthalpy_kj_per_mol": 475.2}
{"bond": "N-H", "radicals_formed": "N#Cc1cccc([N]C(=O)Cc2ccccc2)c1 + [H] (hydrogen atom)", "bond_dissociation_enthalpy_kj_per_mol": 410.4}
{"bond": "C-H", "radicals_formed": "N#Cc1cccc(NC(=O)[CH]c2ccccc2)c1 + [H] (hydrogen atom)", "bond_dissociation_enthalpy_kj_per_mol": 372.7}
{"bond": "C-H", "radicals_formed": "N#Cc1cccc(NC(=O)Cc2[c]cccc2)c1 + [H] (hydrogen atom)", "bond_dissociation_enthalpy_kj_per_mol": 472.4}
{"bond": "C-H", "radicals_formed": "N#Cc1cccc(NC(=O)Cc2c[c]ccc2)c1 + [H] (hydrogen atom)", "bond_dissociation_enthalpy_kj_per_mol": 472.5}
{"bond": "C-H", "radicals_formed": "N#Cc1cccc(NC(=O)Cc2cc[c]cc2)c1 + [H] (hydrogen atom)", "bond_dissociation_enthalpy_kj_per_mol": 473.7}
{"bond": "C-H", "radicals_formed": "N#Cc1[c]c(NC(=O)Cc2ccccc2)ccc1 + [H] (hydrogen atom)", "bond_dissociation_enthalpy_kj_per_mol": 481.6}

NC(=O)CC(=O)Nc1cccc(Br)c1:

{"bond": "C-N", "radicals_formed": "[NH2] (amino radical) + O=[C]CC(=O)Nc1cccc(Br)c1", "bond_dissociation_enthalpy_kj_per_mol": 428.0}
{"bond": "C-C", "radicals_formed": "N[C]=O + [CH2]C(=O)Nc1cccc(Br)c1", "bond_dissociation_enthalpy_kj_per_mol": 360.6}
{"bond": "C-C", "radicals_formed": "[CH2]C(N)=O + O=[C]Nc1cccc(Br)c1", "bond_dissociation_enthalpy_kj_per_mol": 365.0}
{"bond": "C-N", "radicals_formed": "NC(=O)C[C]=O + [NH]c1cccc(Br)c1", "bond_dissociation_enthalpy_kj_per_mol": 365.5}
{"bond": "C-N", "radicals_formed": "[NH]C(=O)CC(N)=O + Brc1c[c]ccc1", "bond_dissociation_enthalpy_kj_per_mol": 472.5}
{"bond": "C-Br", "radicals_formed": "NC(=O)CC(=O)Nc1c[c]ccc1 + [Br] (bromine atom)", "bond_dissociation_enthalpy_kj_per_mol": 343.0}
{"bond": "N-H", "radicals_formed": "[NH]C(=O)CC(=O)Nc1cccc(Br)c1 + [H] (hydrogen atom)", "bond_dissociation_enthalpy_kj_per_mol": 480.0}
{"bond": "C-H", "radicals_formed": "NC(=O)[CH]C(=O)Nc1cccc(Br)c1 + [H] (hydrogen atom)", "bond_dissociation_enthalpy_kj_per_mol": 386.9}
{"bond": "N-H", "radicals_formed": "NC(=O)CC(=O)[N]c1cccc(Br)c1 + [H] (hydrogen atom)", "bond_dissociation_enthalpy_kj_per_mol": 415.4}
{"bond": "C-H", "radicals_formed": "NC(=O)CC(=O)Nc1[c]ccc(Br)c1 + [H] (hydrogen atom)", "bond_dissociation_enthalpy_kj_per_mol": 476.6}
{"bond": "C-H", "radicals_formed": "NC(=O)CC(=O)Nc1c[c]cc(Br)c1 + [H] (hydrogen atom)", "bond_dissociation_enthalpy_kj_per_mol": 471.2}
{"bond": "C-H", "radicals_formed": "NC(=O)CC(=O)Nc1cc[c]c(Br)c1 + [H] (hydrogen atom)", "bond_dissociation_enthalpy_kj_per_mol": 479.9}
{"bond": "C-H", "radicals_formed": "NC(=O)CC(=O)Nc1[c]c(Br)ccc1 + [H] (hydrogen atom)", "bond_dissociation_enthalpy_kj_per_mol": 478.4}

NC(=O)CC(=O)Nc1cccc(C(=O)O)c1:

{"bond": "C-N", "radicals_formed": "[NH2] (amino radical) + O=[C]CC(=O)Nc1cccc(C(=O)O)c1", "bond_dissociation_enthalpy_kj_per_mol": 427.2}
{"bond": "C-C", "radicals_formed": "N[C]=O + [CH2]C(=O)Nc1cccc(C(=O)O)c1", "bond_dissociation_enthalpy_kj_per_mol": 358.9}
{"bond": "C-C", "radicals_formed": "[CH2]C(N)=O + O=[C]Nc1cccc(C(=O)O)c1", "bond_dissociation_enthalpy_kj_per_mol": 363.8}
{"bond": "C-N", "radicals_formed": "NC(=O)C[C]=O + [NH]c1cccc(C(=O)O)c1", "bond_dissociation_enthalpy_kj_per_mol": 366.7}
{"bond": "C-N", "radicals_formed": "[NH]C(=O)CC(N)=O + O=C(O)c1c[c]ccc1", "bond_dissociation_enthalpy_kj_per_mol": 473.9}
{"bond": "C-C", "radicals_formed": "NC(=O)CC(=O)Nc1c[c]ccc1 + O=[C]O", "bond_dissociation_enthalpy_kj_per_mol": 446.8}
{"bond": "C-O", "radicals_formed": "NC(=O)CC(=O)Nc1cccc([C]=O)c1 + [OH] (hydroxyl radical)", "bond_dissociation_enthalpy_kj_per_mol": 458.2}
{"bond": "N-H", "radicals_formed": "[NH]C(=O)CC(=O)Nc1cccc(C(=O)O)c1 + [H] (hydrogen atom)", "bond_dissociation_enthalpy_kj_per_mol": 479.2}
{"bond": "C-H", "radicals_formed": "NC(=O)[CH]C(=O)Nc1cccc(C(=O)O)c1 + [H] (hydrogen atom)", "bond_dissociation_enthalpy_kj_per_mol": 386.8}
{"bond": "N-H", "radicals_formed": "NC(=O)CC(=O)[N]c1cccc(C(=O)O)c1 + [H] (hydrogen atom)", "bond_dissociation_enthalpy_kj_per_mol": 417.8}
{"bond": "C-H", "radicals_formed": "NC(=O)CC(=O)Nc1[c]ccc(C(=O)O)c1 + [H] (hydrogen atom)", "bond_dissociation_enthalpy_kj_per_mol": 474.2}
{"bond": "C-H", "radicals_formed": "NC(=O)CC(=O)Nc1c[c]cc(C(=O)O)c1 + [H] (hydrogen atom)", "bond_dissociation_enthalpy_kj_per_mol": 472.3}
{"bond": "C-H", "radicals_formed": "NC(=O)CC(=O)Nc1cc[c]c(C(=O)O)c1 + [H] (hydrogen atom)", "bond_dissociation_enthalpy_kj_per_mol": 479.1}
{"bond": "O-H", "radicals_formed": "NC(=O)CC(=O)Nc1cccc(C([O])=O)c1 + [H] (hydrogen atom)", "bond_dissociation_enthalpy_kj_per_mol": 457.3}
{"bond": "C-H", "radicals_formed": "NC(=O)CC(=O)Nc1[c]c(C(=O)O)ccc1 + [H] (hydrogen atom)", "bond_dissociation_enthalpy_kj_per_mol": 480.2}

NC(=O)CC(=O)Nc1cccc(C(F)(F)F)c1:

{"bond": "C-N", "radicals_formed": "[NH2] (amino radical) + O=[C]CC(=O)Nc1cccc(C(F)(F)F)c1", "bond_dissociation_enthalpy_kj_per_mol": 428.6}
{"bond": "C-C", "radicals_formed": "N[C]=O + [CH2]C(=O)Nc1cccc(C(F)(F)F)c1", "bond_dissociation_enthalpy_kj_per_mol": 360.7}
{"bond": "C-C", "radicals_formed": "[CH2]C(N)=O + O=[C]Nc1cccc(C(F)(F)F)c1", "bond_dissociation_enthalpy_kj_per_mol": 366.0}
{"bond": "C-N", "radicals_formed": "NC(=O)C[C]=O + [NH]c1cccc(C(F)(F)F)c1", "bond_dissociation_enthalpy_kj_per_mol": 367.7}
{"bond": "C-N", "radicals_formed": "[NH]C(=O)CC(N)=O + FC(F)(F)c1c[c]ccc1", "bond_dissociation_enthalpy_kj_per_mol": 475.0}
{"bond": "C-C", "radicals_formed": "NC(=O)CC(=O)Nc1c[c]ccc1 + F[C](F)F", "bond_dissociation_enthalpy_kj_per_mol": 462.3}
{"bond": "C-F", "radicals_formed": "NC(=O)CC(=O)Nc1cccc([C](F)F)c1 + [F] (fluorine atom)", "bond_dissociation_enthalpy_kj_per_mol": 499.7}
{"bond": "N-H", "radicals_formed": "[NH]C(=O)CC(=O)Nc1cccc(C(F)(F)F)c1 + [H] (hydrogen atom)", "bond_dissociation_enthalpy_kj_per_mol": 480.3}
{"bond": "C-H", "radicals_formed": "NC(=O)[CH]C(=O)Nc1cccc(C(F)(F)F)c1 + [H] (hydrogen atom)", "bond_dissociation_enthalpy_kj_per_mol": 386.9}
{"bond": "N-H", "radicals_formed": "NC(=O)CC(=O)[N]c1cccc(C(F)(F)F)c1 + [H] (hydrogen atom)", "bond_dissociation_enthalpy_kj_per_mol": 418.3}
{"bond": "C-H", "radicals_formed": "NC(=O)CC(=O)Nc1[c]ccc(C(F)(F)F)c1 + [H] (hydrogen atom)", "bond_dissociation_enthalpy_kj_per_mol": 476.8}
{"bond": "C-H", "radicals_formed": "NC(=O)CC(=O)Nc1c[c]cc(C(F)(F)F)c1 + [H] (hydrogen atom)", "bond_dissociation_enthalpy_kj_per_mol": 473.2}
{"bond": "C-H", "radicals_formed": "NC(=O)CC(=O)Nc1cc[c]c(C(F)(F)F)c1 + [H] (hydrogen atom)", "bond_dissociation_enthalpy_kj_per_mol": 480.3}
{"bond": "C-H", "radicals_formed": "NC(=O)CC(=O)Nc1[c]c(C(F)(F)F)ccc1 + [H] (hydrogen atom)", "bond_dissociation_enthalpy_kj_per_mol": 479.5}

NC(=O)CC(=O)Nc1cccc(C(N)=O)c1:

{"bond": "C-N", "radicals_formed": "[NH2] (amino radical) + NC(=O)c1cccc(NC(=O)C[C]=O)c1", "bond_dissociation_enthalpy_kj_per_mol": 433.4}
{"bond": "C-C", "radicals_formed": "N[C]=O + [CH2]C(=O)Nc1cccc(C(N)=O)c1", "bond_dissociation_enthalpy_kj_per_mol": 365.9}
{"bond": "C-C", "radicals_formed": "[CH2]C(N)=O + NC(=O)c1cccc(N[C]=O)c1", "bond_dissociation_enthalpy_kj_per_mol": 371.3}
{"bond": "C-N", "radicals_formed": "NC(=O)C[C]=O + [NH]c1cccc(C(N)=O)c1", "bond_dissociation_enthalpy_kj_per_mol": 373.1}
{"bond": "C-N", "radicals_formed": "[NH]C(=O)CC(N)=O + NC(=O)c1c[c]ccc1", "bond_dissociation_enthalpy_kj_per_mol": 482.6}
{"bond": "C-C", "radicals_formed": "NC(=O)CC(=O)Nc1c[c]ccc1 + N[C]=O", "bond_dissociation_enthalpy_kj_per_mol": 429.4}
{"bond": "C-N", "radicals_formed": "NC(=O)CC(=O)Nc1cccc([C]=O)c1 + [NH2] (amino radical)", "bond_dissociation_enthalpy_kj_per_mol": 419.0}
{"bond": "N-H", "radicals_formed": "[NH]C(=O)CC(=O)Nc1cccc(C(N)=O)c1 + [H] (hydrogen atom)", "bond_dissociation_enthalpy_kj_per_mol": 485.8}
{"bond": "C-H", "radicals_formed": "NC(=O)[CH]C(=O)Nc1cccc(C(N)=O)c1 + [H] (hydrogen atom)", "bond_dissociation_enthalpy_kj_per_mol": 392.1}
{"bond": "N-H", "radicals_formed": "NC(=O)CC(=O)[N]c1cccc(C(N)=O)c1 + [H] (hydrogen atom)", "bond_dissociation_enthalpy_kj_per_mol": 406.0}
{"bond": "C-H", "radicals_formed": "NC(=O)CC(=O)Nc1[c]ccc(C(N)=O)c1 + [H] (hydrogen atom)", "bond_dissociation_enthalpy_kj_per_mol": 477.0}
{"bond": "C-H", "radicals_formed": "NC(=O)CC(=O)Nc1c[c]cc(C(N)=O)c1 + [H] (hydrogen atom)", "bond_dissociation_enthalpy_kj_per_mol": 472.9}
{"bond": "C-H", "radicals_formed": "NC(=O)CC(=O)Nc1cc[c]c(C(N)=O)c1 + [H] (hydrogen atom)", "bond_dissociation_enthalpy_kj_per_mol": 475.0}
{"bond": "N-H", "radicals_formed": "[NH]C(=O)c1cccc(NC(=O)CC(N)=O)c1 + [H] (hydrogen atom)", "bond_dissociation_enthalpy_kj_per_mol": 470.8}
{"bond": "C-H", "radicals_formed": "NC(=O)CC(=O)Nc1[c]c(C(N)=O)ccc1 + [H] (hydrogen atom)", "bond_dissociation_enthalpy_kj_per_mol": 467.4}

NC(=O)CC(=O)Nc1cccc(C2CC2)c1:

{"bond": "C-N", "radicals_formed": "[NH2] (amino radical) + O=[C]CC(=O)Nc1cccc(C2CC2)c1", "bond_dissociation_enthalpy_kj_per_mol": 427.3}
{"bond": "C-C", "radicals_formed": "N[C]=O + [CH2]C(=O)Nc1cccc(C2CC2)c1", "bond_dissociation_enthalpy_kj_per_mol": 360.8}
{"bond": "C-C", "radicals_formed": "[CH2]C(N)=O + O=[C]Nc1cccc(C2CC2)c1", "bond_dissociation_enthalpy_kj_per_mol": 362.1}
{"bond": "C-N", "radicals_formed": "NC(=O)C[C]=O + [NH]c1cccc(C2CC2)c1", "bond_dissociation_enthalpy_kj_per_mol": 364.2}
{"bond": "C-N", "radicals_formed": "[NH]C(=O)CC(N)=O + [c]1cccc(C2CC2)c1", "bond_dissociation_enthalpy_kj_per_mol": 473.4}
{"bond": "C-C", "radicals_formed": "NC(=O)CC(=O)Nc1c[c]ccc1 + [CH]1CC1", "bond_dissociation_enthalpy_kj_per_mol": 472.3}
{"bond": "N-H", "radicals_formed": "[NH]C(=O)CC(=O)Nc1cccc(C2CC2)c1 + [H] (hydrogen atom)", "bond_dissociation_enthalpy_kj_per_mol": 483.3}
{"bond": "C-H", "radicals_formed": "NC(=O)[CH]C(=O)Nc1cccc(C2CC2)c1 + [H] (hydrogen atom)", "bond_dissociation_enthalpy_kj_per_mol": 387.6}
{"bond": "N-H", "radicals_formed": "NC(=O)CC(=O)[N]c1cccc(C2CC2)c1 + [H] (hydrogen atom)", "bond_dissociation_enthalpy_kj_per_mol": 409.9}
{"bond": "C-H", "radicals_formed": "NC(=O)CC(=O)Nc1[c]ccc(C2CC2)c1 + [H] (hydrogen atom)", "bond_dissociation_enthalpy_kj_per_mol": 476.9}
{"bond": "C-H", "radicals_formed": "NC(=O)CC(=O)Nc1c[c]cc(C2CC2)c1 + [H] (hydrogen atom)", "bond_dissociation_enthalpy_kj_per_mol": 471.3}
{"bond": "C-H", "radicals_formed": "NC(=O)CC(=O)Nc1cc[c]c(C2CC2)c1 + [H] (hydrogen atom)", "bond_dissociation_enthalpy_kj_per_mol": 473.2}
{"bond": "C-H", "radicals_formed": "NC(=O)CC(=O)Nc1cccc([C]2CC2)c1 + [H] (hydrogen atom)", "bond_dissociation_enthalpy_kj_per_mol": 410.8}
{"bond": "C-H", "radicals_formed": "NC(=O)CC(=O)Nc1cccc(C2[CH]C2)c1 + [H] (hydrogen atom)", "bond_dissociation_enthalpy_kj_per_mol": 452.4}
{"bond": "C-H", "radicals_formed": "NC(=O)CC(=O)Nc1[c]c(C2CC2)ccc1 + [H] (hydrogen atom)", "bond_dissociation_enthalpy_kj_per_mol": 470.5}

NC(=O)CC(=O)Nc1cccc(F)c1:

{"bond": "C-N", "radicals_formed": "[NH2] (amino radical) + O=[C]CC(=O)Nc1cccc(F)c1", "bond_dissociation_enthalpy_kj_per_mol": 427.6}
{"bond": "C-C", "radicals_formed": "N[C]=O + [CH2]C(=O)Nc1cccc(F)c1", "bond_dissociation_enthalpy_kj_per_mol": 360.7}
{"bond": "C-C", "radicals_formed": "[CH2]C(N)=O + O=[C]Nc1cccc(F)c1", "bond_dissociation_enthalpy_kj_per_mol": 365.1}
{"bond": "C-N", "radicals_formed": "NC(=O)C[C]=O + [NH]c1cccc(F)c1", "bond_dissociation_enthalpy_kj_per_mol": 366.0}
{"bond": "C-N", "radicals_formed": "[NH]C(=O)CC(N)=O + Fc1c[c]ccc1", "bond_dissociation_enthalpy_kj_per_mol": 473.8}
{"bond": "C-F", "radicals_formed": "NC(=O)CC(=O)Nc1c[c]ccc1 + [F] (fluorine atom)", "bond_dissociation_enthalpy_kj_per_mol": 529.8}
{"bond": "N-H", "radicals_formed": "[NH]C(=O)CC(=O)Nc1cccc(F)c1 + [H] (hydrogen atom)", "bond_dissociation_enthalpy_kj_per_mol": 481.3}
{"bond": "C-H", "radicals_formed": "NC(=O)[CH]C(=O)Nc1cccc(F)c1 + [H] (hydrogen atom)", "bond_dissociation_enthalpy_kj_per_mol": 386.8}
{"bond": "N-H", "radicals_formed": "NC(=O)CC(=O)[N]c1cccc(F)c1 + [H] (hydrogen atom)", "bond_dissociation_enthalpy_kj_per_mol": 415.6}
{"bond": "C-H", "radicals_formed": "NC(=O)CC(=O)Nc1[c]ccc(F)c1 + [H] (hydrogen atom)", "bond_dissociation_enthalpy_kj_per_mol": 479.3}
{"bond": "C-H", "radicals_formed": "NC(=O)CC(=O)Nc1c[c]cc(F)c1 + [H] (hydrogen atom)", "bond_dissociation_enthalpy_kj_per_mol": 473.3}
{"bond": "C-H", "radicals_formed": "NC(=O)CC(=O)Nc1cc[c]c(F)c1 + [H] (hydrogen atom)", "bond_dissociation_enthalpy_kj_per_mol": 484.7}
{"bond": "C-H", "radicals_formed": "NC(=O)CC(=O)Nc1[c]c(F)ccc1 + [H] (hydrogen atom)", "bond_dissociation_enthalpy_kj_per_mol": 483.8}